Isomers, calculated (isolated molecules, 298.15 K, ±1.1 kJ/mol):

C5H11NO2:

isomer	ΔH relative to the lowest isomer listed (kJ/mol)
C[C@H]1CC[C@@](N)(O)O1	0
C[C@H]1CC[C@](N)(O)O1	1

C4H8ClOP:

isomer	ΔH relative to the lowest isomer listed (kJ/mol)
CC(=O)CC[P@H]Cl	0
CP(C)CC(=O)Cl	14
CC(=O)C[P@H]CCl	67